**Computed conformers of CC(C)(C)[C@@H]1C(=O)N[C@@H]1S(C)(=O)=O (isolated molecules, atoms numbered as in the SMILES, hydrogens last, machine-learned potential, ±0.4 kJ/mol)**

| conformer | shape | energy above the lowest (kJ/mol) |
| --- | --- | --- |
| 1 | C1-C2-C5-C6 55°; N8-C9-S10-C11 -34° | 0.0 |
| 2 | C1-C2-C5-C6 52°; N8-C9-S10-C11 78° | 0.2 |
| 3 | C1-C2-C5-C6 35°; N8-C9-S10-C11 -56° | 6.3 |
| 4 | C1-C2-C5-C6 -64°; N8-C9-S10-C11 -177° | 8.1 |